# Calculated conformers (isolated molecules, atoms numbered as in the SMILES, hydrogens last, ±0.004 eV)

## CO[C@]1(Br)CCN[C@@H](CO)S1

{"conformer": "1", "shape": "C1-O2-C3-Br4 -65°; N7-C8-C9-O10 -62°; C8-C9-O10-H23 172°; O2 on C3 axial; Br4 on C3 equatorial; C9 on C8 equatorial", "delta_e_ev": 0.000}
{"conformer": "2", "shape": "C1-O2-C3-Br4 -63°; N7-C8-C9-O10 -61°; C8-C9-O10-H23 -76°; O2 on C3 axial; Br4 on C3 equatorial; C9 on C8 equatorial", "delta_e_ev": 0.004}
{"conformer": "3", "shape": "C1-O2-C3-Br4 -66°; N7-C8-C9-O10 -172°; C8-C9-O10-H23 -63°; O2 on C3 axial; Br4 on C3 equatorial; C9 on C8 equatorial", "delta_e_ev": 0.043}
{"conformer": "4", "shape": "C1-O2-C3-Br4 -67°; N7-C8-C9-O10 -172°; C8-C9-O10-H23 -165°; O2 on C3 axial; Br4 on C3 equatorial; C9 on C8 equatorial", "delta_e_ev": 0.101}
{"conformer": "5", "shape": "C1-O2-C3-Br4 -64°; N7-C8-C9-O10 -178°; C8-C9-O10-H23 64°; O2 on C3 axial; Br4 on C3 equatorial; C9 on C8 equatorial", "delta_e_ev": 0.108}

## CO[C@]1(Br)CO[C@H]2S[C@@]([N+](=O)[O-])(S(C)(=O)=O)C[C@@H]2CO1

{"conformer": "1", "shape": "C1-O2-C3-Br4 -69°; S8-C9-N10-O11 -126°; S8-C9-S13-C14 -42°", "delta_e_ev": 0.000}
{"conformer": "2", "shape": "C1-O2-C3-Br4 -73°; S8-C9-N10-O11 -124°; S8-C9-S13-C14 -45°", "delta_e_ev": 0.053}
{"conformer": "3", "shape": "C1-O2-C3-Br4 -70°; S8-C9-N10-O11 -152°; S8-C9-S13-C14 -167°", "delta_e_ev": 0.150}